# Calculated bonds broken and formed (isolated molecules, 298.15 K, bond dissociation enthalpies in kJ/mol, from a machine-learned potential, ±2 kJ/mol)

CC(S)CCl + OO (hydrogen peroxide) → O (water) + OCC(S)CCl; broken H-C in CC(S)CCl 424, O-O in OO (hydrogen peroxide) 210; formed H-O in O (water) 496, C-O in OCC(S)CCl 395; ΔH 634 - 891 = -257 kJ/mol

O=C(CBr)C(O)Cc1ccccc1 + ClCl (chlorine) → Cl (hydrogen chloride) + O=C(CBr)C(O)Cc1ccc(Cl)cc1; broken H-C in O=C(CBr)C(O)Cc1ccccc1 473, Cl-Cl in ClCl (chlorine) 242; formed H-Cl in Cl (hydrogen chloride) 431, C-Cl in O=C(CBr)C(O)Cc1ccc(Cl)cc1 406; ΔH 715 - 837 = -122 kJ/mol